Electron affinities of radicals, computed (isolated molecules, 298.15 K, machine-learned potential, ±0.5 kcal/mol):

radical: anion | electron affinity (kcal/mol)
C#Cc1ccc([O])s1: C#Cc1ccc([O-])s1 | 53.9
CCC1=C[N]C(C#N)=N1: CCc1c[n-]c(C#N)n1 | 77.3
[CH2]C(=O)Oc1csc(CN)n1: [CH2-]C(=O)Oc1csc(CN)n1 | 52.9
CC(=O)Oc1csc(C[NH])n1: CC(=O)Oc1csc(C[NH-])n1 | 33.0
CC([S])CCF: CC([S-])CCF | 53.7
O=C([CH]CO)c1cccc(O)c1: O=C([CH-]CO)c1cccc(O)c1 | 56.9
[O]CCC(=O)c1cccc(O)c1: O=C(CC[O-])c1cccc(O)c1 | 60.5
[O]c1cccc(C(=O)CCO)c1: O=C(CCO)c1cccc([O-])c1 | 64.1
CC(C)(C)c1cc([NH])nc(CO)c1: CC(C)(C)c1cc([NH-])nc(CO)c1 | 52.0
CC(C)(C)c1cc(N)nc(C[O])c1: CC(C)(C)c1cc(N)nc(C[O-])c1 | 48.1
CC(C)(C)N1CCC([N+](=O)[O-])[CH]C1=O: CC(C)(C)N1CCC([N+](=O)[O-])[CH-]C1=O | 53.6
[NH]C(=O)C1CCSCN1: [NH-]C(=O)C1CCSCN1 | 74.3